Computed forces (eV/Å, ±0.009) and positions (Å), distorted molecules. Atoms in the order of the SMILES, hydrogens last

## C/C=C/C=C/SC

Energy above the relaxed shape: 0.398 eV

{"atoms": ["C", "C", "C", "C", "C", "S", "C", "H", "H", "H", "H", "H", "H", "H", "H", "H", "H"],
 "forces": [[-1.052, -0.471, -0.748], [-0.524, 0.378, 1.121], [2.62, 1.755, -2.546], [1.315, -2.255, -1.752], [0.305, 3.561, -0.286], [-0.033, -0.836, -0.165], [1.761, 0.417, 0.185], [-0.305, 0.099, 0.189], [0.782, 0.057, -0.352], [0.342, 0.176, 0.727], [0.133, 0.188, -0.227], [-1.511, -0.968, 1.641], [-0.657, -0.568, 0.661], [-1.471, -1.084, 1.505], [-0.332, -0.52, -0.008], [-0.481, -0.018, 0.338], [-0.893, 0.087, -0.285]],
 "positions": [[0.866, -3.288, -1.269], [0.861, -1.797, -1.303], [0.115, -1.036, -0.461], [0.204, 0.46, -0.465], [-0.543, 1.166, 0.332], [-0.583, 2.965, 0.237], [-1.03, 3.337, 1.942], [1.866, -3.709, -1.113], [0.122, -3.644, -0.522], [0.512, -3.672, -2.261], [1.522, -1.315, -2.002], [-0.483, -1.488, 0.237], [0.899, 0.955, -1.186], [-1.19, 0.782, 1.028], [-1.11, 4.434, 2.009], [-1.928, 2.814, 2.199], [-0.165, 3.048, 2.586]]}

## C[S@@](=O)[C@@H](O)/C=C\[N+](=O)[O-]

Energy above the relaxed shape: 2.520 eV

{"atoms": ["C", "S", "O", "C", "O", "C", "C", "N", "O", "O", "H", "H", "H", "H", "H", "H", "H"],
 "forces": [[1.728, 2.271, 2.57], [-1.256, -0.079, 1.189], [0.982, -0.005, -1.332], [-1.948, -1.182, 6.745], [-0.524, -2.933, -5.714], [0.147, -2.649, -6.688], [-0.838, 2.221, -0.761], [1.239, -7.958, -2.314], [-0.14, 1.355, 0.808], [-0.524, 4.702, 2.053], [0.081, -0.145, 0.597], [0.506, -1.172, -1.431], [-1.714, -0.084, -1.105], [0.209, 1.377, -0.986], [2.433, 1.731, 5.008], [-0.646, 2.531, -0.784], [0.262, 0.021, 2.146]],
 "positions": [[1.329, 1.603, 0.339], [0.866, 0.238, 1.367], [0.411, 0.752, 2.722], [-0.825, -0.002, 0.615], [-1.731, 1.054, 1.175], [-0.695, -0.043, -0.716], [-0.394, -1.036, -1.631], [-0.109, -2.29, -1.197], [0.128, -2.596, -0.045], [-0.065, -3.36, -2.098], [0.566, 2.38, 0.218], [1.716, 1.423, -0.613], [2.25, 1.974, 0.958], [-1.089, -0.999, 1.131], [-1.203, 1.225, 1.869], [-0.972, 0.761, -1.285], [-0.481, -0.948, -2.77]]}

## C=C[C@@H](Br)N/C=C/c1ccc(OC)cc1

Energy above the relaxed shape: 2.854 eV

{"atoms": ["C", "C", "C", "Br", "N", "C", "C", "C", "C", "C", "C", "O", "C", "C", "C", "H", "H", "H", "H", "H", "H", "H", "H", "H", "H", "H", "H", "H", "H"],
 "forces": [[5.166, 0.823, 0.85], [-4.356, 2.398, 1.222], [5.581, -3.934, -2.684], [-0.502, -0.789, 0.393], [-3.988, 4.71, 5.164], [4.377, -6.13, -2.706], [-2.833, 2.889, -1.406], [-1.073, 1.922, -0.096], [-2.521, 1.923, -4.775], [-0.569, 3.687, 0.809], [0.229, -0.144, 3.165], [0.862, -2.198, -1.323], [-2.17, 1.845, 1.128], [-0.743, 1.954, -4.416], [1.064, -3.25, 1.435], [-2.405, 1.02, 1.19], [-0.329, -1.696, -1.74], [0.858, -0.504, -0.241], [-1.945, 0.806, 0.922], [1.573, -0.657, -1.597], [-2.886, 2.166, -1.764], [2.215, -1.694, 2.251], [1.93, -2.626, 3.236], [1.164, -3.041, -0.623], [0.198, 0.077, -0.356], [-0.563, -0.283, 0.019], [1.609, 0.306, -0.183], [0.436, -1.165, 1.79], [-0.38, 1.582, 0.337]],
 "positions": [[1.708, 2.566, 5.032], [0.592, 2.081, 4.596], [0.291, 1.351, 3.415], [-0.172, -0.502, 4.06], [-0.536, 1.796, 2.456], [-0.778, 1.368, 1.249], [-0.055, 0.293, 0.705], [-0.132, -0.22, -0.669], [0.325, -1.474, -0.999], [0.111, -2.028, -2.323], [-0.455, -1.247, -3.35], [-0.634, -1.566, -4.627], [-0.129, -2.949, -4.986], [-0.955, -0.007, -2.9], [-0.768, 0.584, -1.702], [2.74, 2.208, 4.529], [1.805, 3.31, 5.922], [-0.342, 2.474, 5.091], [1.318, 1.037, 2.897], [-1.378, 2.24, 2.973], [-1.463, 1.775, 0.656], [0.579, -0.212, 1.294], [0.717, -2.087, -0.338], [0.525, -2.928, -2.496], [-0.366, -3.089, -6.021], [-0.668, -3.648, -4.367], [0.87, -3.081, -4.694], [-1.371, 0.639, -3.784], [-1.217, 1.498, -1.499]]}

## CN(CCCO)[N+](=O)[O-]

Energy above the relaxed shape: 3.775 eV

{"atoms": ["C", "N", "C", "C", "C", "O", "N", "O", "O", "H", "H", "H", "H", "H", "H", "H", "H", "H", "H"],
 "forces": [[-0.61, -3.258, -0.306], [1.755, -0.557, -6.194], [-3.273, 0.437, -4.23], [3.635, -1.383, -5.488], [-6.601, -4.353, -1.384], [-3.92, 4.277, 0.349], [-2.738, 2.762, 1.463], [1.352, -1.545, 0.411], [1.001, -1.081, -0.167], [1.002, 3.486, 1.416], [-2.067, 0.932, 0.761], [0.711, -0.965, 1.599], [-0.468, -0.852, 0.045], [1.59, 0.968, 4.424], [1.003, -0.474, 3.156], [-0.059, 2.69, 0.986], [0.411, 3.168, 1.201], [2.753, -0.327, 0.763], [4.523, -3.922, 1.193]],
 "positions": [[0.989, -0.948, -1.784], [0.574, -0.616, -0.252], [0.603, 0.815, -0.001], [-0.957, 1.337, -0.025], [-1.609, 0.705, 1.055], [-1.132, 0.935, 2.29], [1.053, -1.495, 0.666], [0.829, -1.014, 1.805], [1.325, -2.61, 0.358], [0.528, -2.097, -2.15], [2.134, -1.143, -1.958], [0.55, -0.18, -2.513], [1.214, 1.4, -0.726], [1.051, 0.927, 0.865], [-1.416, 1.155, -1.179], [-0.893, 2.356, -0.141], [-1.674, -0.544, 0.731], [-2.808, 0.948, 0.954], [-0.487, 0.364, 2.441]]}

## C=CCc1ccc([SiH3])[nH]1

Energy above the relaxed shape: 1.016 eV

{"atoms": ["C", "C", "C", "C", "C", "C", "C", "Si", "N", "H", "H", "H", "H", "H", "H", "H", "H", "H", "H", "H"],
 "forces": [[0.006, 0.013, -0.017], [-0.029, -0.025, 0.003], [0.038, 0.033, 0.016], [-0.176, 0.036, 0.016], [-0.063, -0.104, -0.148], [0.165, -0.109, -0.111], [-0.645, 0.821, 1.005], [5.141, -1.835, -1.832], [0.05, 0.486, 0.647], [-0.004, -0.004, 0.004], [0.011, -0.009, 0.012], [0.006, 0.015, -0.009], [-0.01, 0.004, 0.006], [-0.002, -0.009, 0.008], [0.008, -0.017, -0.017], [-0.058, -0.005, -0.017], [-1.148, -0.933, 0.474], [-2.272, 0.759, 0.769], [-1.017, 0.836, -0.862], [0.001, 0.049, 0.054]],
 "positions": [[-2.658, 1.74, 1.065], [-1.339, 1.906, 0.971], [-0.335, 1.063, 1.701], [0.512, 0.267, 0.76], [1.873, 0.066, 0.705], [2.127, -0.803, -0.387], [0.92, -1.116, -0.985], [0.344, -2.101, -2.347], [-0.048, -0.45, -0.259], [-3.081, 0.986, 1.717], [-3.346, 2.36, 0.508], [-0.939, 2.666, 0.31], [0.329, 1.694, 2.293], [-0.858, 0.402, 2.396], [2.594, 0.497, 1.378], [3.089, -1.165, -0.71], [-0.239, -3.356, -2.093], [1.913, -2.667, -2.934], [-0.091, -1.46, -3.521], [-1.03, -0.435, -0.47]]}

## CP(C)(=O)CC(=O)O

Energy above the relaxed shape: 11.803 eV

{"atoms": ["C", "P", "C", "O", "C", "C", "O", "O", "H", "H", "H", "H", "H", "H", "H", "H", "H"],
 "forces": [[4.577, -20.531, -11.672], [-0.593, -2.467, -11.734], [12.198, 4.768, 17.357], [-1.494, 3.892, 3.846], [3.531, 9.659, -5.771], [9.796, 2.202, 1.716], [-5.893, -4.816, -3.511], [-4.379, 2.327, 2.609], [-7.732, 14.739, 14.214], [-0.007, 3.573, -1.802], [0.955, 1.644, 0.723], [-0.185, 0.084, -0.561], [-12.814, -4.357, -10.718], [1.553, -1.952, -3.349], [-1.045, 2.4, 2.764], [0.102, -10.221, 6.479], [1.431, -0.942, -0.59]],
 "positions": [[-1.836, -0.605, 0.567], [-0.314, -0.395, -0.118], [-0.676, 1.143, -1.469], [0.217, -1.619, -1.11], [0.813, -0.11, 1.051], [2.109, 0.259, 0.412], [2.983, 1.153, 1.022], [2.701, -0.552, -0.639], [-2.105, -0.061, 1.108], [-1.701, -1.831, 1.317], [-2.566, -1.15, -0.131], [0.267, 1.601, -1.712], [-1.318, 0.929, -1.974], [-1.267, 2.003, -0.366], [0.586, 0.773, 1.48], [0.728, -0.909, 1.439], [1.791, -0.912, -0.956]]}